# Conformers of O=C(Nc1ccc(C(F)(F)F)cc1C(F)(F)F)c1cnncn1 (calculated, gas phase, atoms numbered as in the SMILES, hydrogens last, machine-learned potential, ±0.1 kcal/mol)

conformer  shape                                                                                                                      relative energy (kcal/mol)
1          O1-C2-N3-C4 1°; C2-N3-C4-C5 1°; C6-C7-C8-F9 -27°; C12-C13-C14-F15 121°; O1-C2-C18-C19 0°; hydrogen bond N3-H···N23 2.12 Å  0.00
2          O1-C2-N3-C4 -1°; C2-N3-C4-C5 8°; C6-C7-C8-F9 11°; C12-C13-C14-F15 3°; O1-C2-C18-C19 1°; hydrogen bond N3-H···N23 2.12 Å    0.03
3          O1-C2-N3-C4 -7°; C2-N3-C4-C5 -122°; C6-C7-C8-F9 146°; C12-C13-C14-F15 77°; O1-C2-C18-C19 -5°                               5.76